Bond dissociation enthalpy by substituent, computed (gas phase, 298.15 K, from a machine-learned potential, ±0.03 eV)

{"substituent": "dimethylamino", "molecule": "CN(C)c1ccc2c(C(F)(F)F)c[nH]c2c1", "product": "CN(C)c1[c]c2[nH]cc(C(F)(F)F)c2cc1 + [H]", "bond_dissociation_enthalpy_ev": 4.895}
{"substituent": "methylthio", "molecule": "CSc1ccc2c(C(F)(F)F)c[nH]c2c1", "product": "CSc1[c]c2[nH]cc(C(F)(F)F)c2cc1 + [H]", "bond_dissociation_enthalpy_ev": 4.900}
{"substituent": "acetamido", "molecule": "CC(=O)Nc1ccc2c(C(F)(F)F)c[nH]c2c1", "product": "CC(=O)Nc1[c]c2[nH]cc(C(F)(F)F)c2cc1 + [H]", "bond_dissociation_enthalpy_ev": 4.957}
{"substituent": "mercapto", "molecule": "FC(F)(F)c1c[nH]c2cc(S)ccc12", "product": "FC(F)(F)c1c[nH]c2[c]c(S)ccc12 + [H]", "bond_dissociation_enthalpy_ev": 4.970}
{"substituent": "amino", "molecule": "Nc1ccc2c(C(F)(F)F)c[nH]c2c1", "product": "Nc1[c]c2[nH]cc(C(F)(F)F)c2cc1 + [H]", "bond_dissociation_enthalpy_ev": 4.972}
{"substituent": "ethynyl", "molecule": "C#Cc1ccc2c(C(F)(F)F)c[nH]c2c1", "product": "C#Cc1[c]c2[nH]cc(C(F)(F)F)c2cc1 + [H]", "bond_dissociation_enthalpy_ev": 4.993}
{"substituent": "trifluoromethyl", "molecule": "FC(F)(F)c1ccc2c(C(F)(F)F)c[nH]c2c1", "product": "FC(F)(F)c1[c]c2[nH]cc(C(F)(F)F)c2cc1 + [H]", "bond_dissociation_enthalpy_ev": 5.002}
{"substituent": "cyano", "molecule": "N#Cc1ccc2c(C(F)(F)F)c[nH]c2c1", "product": "N#Cc1[c]c2[nH]cc(C(F)(F)F)c2cc1 + [H]", "bond_dissociation_enthalpy_ev": 5.015}